Enthalpies of isomers of C8H13F3Si, calculated (isolated molecules, 298.15 K, from a machine-learned potential, ±0.9 kJ/mol):

isomer: ΔH relative to the lowest isomer listed (kJ/mol)
C=C[C@@H]([SiH3])C[C@@H](C=C)C(F)(F)F: 0
C=C[C@@H]([SiH3])C[C@H](C=C)C(F)(F)F: 3